## Enthalpies of homolysis (computed, isolated molecules, 298.15 K, ±3 kJ/mol)

### CC(=N)Br

bond: radicals formed; enthalpy of homolysis (kJ/mol)
- C-Br: C[C]=N + [Br]; 301
- C-C: [CH3] + N=[C]Br; 386
- N-H: CC(=[N])Br + [H]; 392
- C-H: [CH2]C(=N)Br + [H]; 397

### Cc1ccc2cccc(C=O)c2c1

- C-H: [CH2]c1ccc2cccc(C=O)c2c1 + [H]; 371
- C-H: Cc1ccc2cccc([C]=O)c2c1 + [H]; 377
- C-C: Cc1ccc2ccc[c]c2c1 + [CH]=O; 412
- C-C: [CH3] + O=Cc1cccc2cc[c]cc12; 434
- C-H: Cc1[c]c2c(C=O)cccc2cc1 + [H]; 470
- C-H: Cc1[c]cc2cccc(C=O)c2c1 + [H]; 471
- C-H: Cc1ccc2[c]ccc(C=O)c2c1 + [H]; 472
- C-H: Cc1c[c]c2cccc(C=O)c2c1 + [H]; 472
- C-H: Cc1ccc2cc[c]c(C=O)c2c1 + [H]; 473
- C-H: Cc1ccc2c[c]cc(C=O)c2c1 + [H]; 474

### COc1cc(CCCc2cccnc2)ccn1

- C-O: [CH3] + [O]c1cc(CCCc2cccnc2)ccn1; 308
- C-C: [CH2]Cc1ccnc(OC)c1 + [CH2]c1cccnc1; 330
- C-C: [CH2]c1ccnc(OC)c1 + [CH2]Cc1cccnc1; 335
- C-H: COc1cc(CC[CH]c2cccnc2)ccn1 + [H]; 367
- C-H: COc1cc([CH]CCc2cccnc2)ccn1 + [H]; 375
- C-H: [CH2]Oc1cc(CCCc2cccnc2)ccn1 + [H]; 412
- C-H: COc1cc(C[CH]Cc2cccnc2)ccn1 + [H]; 416
- C-C: COc1c[c]ccn1 + [CH2]CCc1cccnc1; 436
- C-C: [CH2]CCc1ccnc(OC)c1 + [c]1cccnc1; 437
- C-O: C[O] + [c]1cc(CCCc2cccnc2)ccn1; 438
- C-H: COc1cc(CCCc2[c]nccc2)ccn1 + [H]; 444
- C-H: COc1cc(CCCc2cc[c]nc2)ccn1 + [H]; 450
- C-H: COc1cc(CCCc2cccnc2)c[c]n1 + [H]; 452
- C-H: COc1cc(CCCc2[c]ccnc2)ccn1 + [H]; 466
- C-H: COc1cc(CCCc2c[c]cnc2)ccn1 + [H]; 472
- C-H: COc1cc(CCCc2cccnc2)[c]cn1 + [H]; 478
- C-H: COc1[c]c(CCCc2cccnc2)ccn1 + [H]; 478

### O=[N+]([O-])c1ccc(C2CCC(CCl)C2)cc1

- C-N: O=[N+][O-] + ClCC1CCC(c2cc[c]cc2)C1; 312
- C-H: O=[N+]([O-])c1ccc([C]2CCC(CCl)C2)cc1 + [H]; 345
- C-Cl: [CH2]C1CCC(c2ccc([N+](=O)[O-])cc2)C1 + [Cl]; 359
- C-C: O=[N+]([O-])c1ccc(C2C[CH]CC2)cc1 + [CH2]Cl; 360
- C-H: O=[N+]([O-])c1ccc(C2CC[C](CCl)C2)cc1 + [H]; 392
- C-H: O=[N+]([O-])c1ccc(C2[CH]CC(CCl)C2)cc1 + [H]; 406
- C-H: O=[N+]([O-])c1ccc(C2C[CH]C(CCl)C2)cc1 + [H]; 407
- C-H: O=[N+]([O-])c1ccc(C2[CH]C(CCl)CC2)cc1 + [H]; 407
- C-H: O=[N+]([O-])c1ccc(C2CCC([CH]Cl)C2)cc1 + [H]; 409
- C-C: O=[N+]([O-])c1cc[c]cc1 + ClCC1C[CH]CC1; 423
- C-H: O=[N+]([O-])c1c[c]c(C2CCC(CCl)C2)cc1 + [H]; 472
- C-H: O=[N+]([O-])c1[c]cc(C2CCC(CCl)C2)cc1 + [H]; 482

### C(=CC1CCCO1)c1ccc2ccccc2n1

- C-H: C(=Cc1ccc2ccccc2n1)[C]1CCCO1 + [H]; 304
- C-H: [CH]1CCC(C=Cc2ccc3ccccc3n2)O1 + [H]; 392
- C-C: [CH]=Cc1ccc2ccccc2n1 + [CH]1CCCO1; 405
- C-H: [CH]1COC(C=Cc2ccc3ccccc3n2)C1 + [H]; 411
- C-H: [CH]1CCOC1C=Cc1ccc2ccccc2n1 + [H]; 413
- C-H: [C](=CC1CCCO1)c1ccc2ccccc2n1 + [H]; 444
- C-H: [C](=Cc1ccc2ccccc2n1)C1CCCO1 + [H]; 456
- C-H: [c]1cc(C=CC2CCCO2)nc2ccccc12 + [H]; 470
- C-H: [c]1cc2ccccc2nc1C=CC1CCCO1 + [H]; 470
- C-H: [c]1ccc2ccc(C=CC3CCCO3)nc2c1 + [H]; 471
- C-H: [c]1cccc2nc(C=CC3CCCO3)ccc12 + [H]; 472
- C-H: [c]1ccc2nc(C=CC3CCCO3)ccc2c1 + [H]; 473
- C-C: [CH]=CC1CCCO1 + [c]1ccc2ccccc2n1; 474
- C-H: [c]1cccc2ccc(C=CC3CCCO3)nc12 + [H]; 480

### CC(=O)OC1CC(C(C)(C)C)CCC1=O

- C-O: CC([O])=O + CC(C)(C)C1C[CH]C(=O)CC1; 337
- C-C: CC(=O)OC1C[CH]CCC1=O + C[C](C)C; 350
- C-C: C[C](C)C1CCC(=O)C(OC(C)=O)C1 + [CH3]; 361
- C-H: CC(=O)O[C]1CC(C(C)(C)C)CCC1=O + [H]; 374
- C-H: CC(=O)OC1CC(C(C)(C)C)C[CH]C1=O + [H]; 386
- C-C: [CH3] + CC(C)(C)C1CCC(=O)C(O[C]=O)C1; 399
- C-H: CC(=O)OC1C[C](C(C)(C)C)CCC1=O + [H]; 409
- C-H: CC(=O)OC1CC(C(C)(C)C)[CH]CC1=O + [H]; 411
- C-H: [CH2]C(=O)OC1CC(C(C)(C)C)CCC1=O + [H]; 413
- C-O: C[C]=O + CC(C)(C)C1CCC(=O)C([O])C1; 414
- C-H: CC(=O)OC1[CH]C(C(C)(C)C)CCC1=O + [H]; 414
- C-H: [CH2]C(C)(C)C1CCC(=O)C(OC(C)=O)C1 + [H]; 425